Electron affinities of radicals (calculated, isolated molecules, 298.15 K, from a machine-learned potential, ±0.02 eV):

radical: anion, electron affinity (eV)
NCc1ccc([O])[nH]1: NCc1ccc([O-])[nH]1, 1.433
NCC1=CC=C(O)[N]1: NCc1ccc(O)[n-]1, 1.908
CC(C)CC(C)[CH]C=O: CC(C)CC(C)[CH-]C=O, 1.806